Heats of reaction, calculated (isolated molecules, 298.15 K, from a machine-learned potential, ±0.03 eV)

reaction: heat of reaction (eV) | ΔG (eV)
- O=C(Cc1ccc(C(F)(F)F)cc1)OO[N+](=O)[O-] + chlorine, ClCl -> O=C(Cc1ccc(C(F)(F)F)cc1Cl)OO[N+](=O)[O-] + hydrogen chloride, Cl: -1.249 | -1.213
- O=C(Cc1ccc(C(F)(F)F)cc1)OO[N+](=O)[O-] + chlorine, ClCl -> O=C(Cc1ccc(C(F)(F)F)c(Cl)c1)OO[N+](=O)[O-] + hydrogen chloride, Cl: -1.113 | -1.073
- O=C(Cc1ccc(C(F)(F)F)cc1)OO[N+](=O)[O-] + nitric acid, O[N+](=O)[O-] -> O=C(Cc1ccc(C(F)(F)F)cc1[N+](=O)[O-])OO[N+](=O)[O-] + water, O: -1.144 | -1.055
- O=C(Cc1ccc(C(F)(F)F)cc1)OO[N+](=O)[O-] + methane, C -> CCc1ccc(C(F)(F)F)cc1 + O=COO[N+](=O)[O-]: 0.395 | 0.259
- O=C(Cc1ccc(C(F)(F)F)cc1)OO[N+](=O)[O-] + chlorine, ClCl -> O=C(OO[N+](=O)[O-])C(Cl)c1ccc(C(F)(F)F)cc1 + hydrogen chloride, Cl: -1.015 | -0.987
- O=C(Cc1ccc(C(F)(F)F)cc1)OO[N+](=O)[O-] + methane, C -> Cc1ccc(CC(=O)OO[N+](=O)[O-])cc1 + fluoroform, FC(F)F: 0.200 | 0.082
- O=C(Cc1ccc(C(F)(F)F)cc1)OO[N+](=O)[O-] + nitric acid, O[N+](=O)[O-] -> O=C(Cc1ccc(C(F)(F)F)c([N+](=O)[O-])c1)OO[N+](=O)[O-] + water, O: -0.917 | -0.832
- C=CC1CC(SC)CCC1=O + hydrogen bromide, Br -> CSC1CCC(=O)C(C(C)Br)C1: -0.850 | -0.360
- C=CC1CC(SC)CCC1=O + hydroxylamine, NO -> C=CC1CC(SC)CCC1=NO + water, O: -0.473 | -0.396
- C=CC1CC(SC)CCC1=O + water, O -> CSC1CCC(=O)C(CCO)C1: -0.393 | 0.112
- C=CC1CC(SC)CCC1=O + methanol, CO -> C=CC1CC(SC)CCC1(O)OC: -0.435 | 0.139
- C=CC1CC(SC)CCC1=O + hydrogen cyanide, C#N -> C=CC1CC(SC)CCC1(O)C#N: -0.653 | -0.142
- C=CC1CC(SC)CCC1=O + hydrogen chloride, Cl -> CSC1CCC(=O)C(C(C)Cl)C1: -0.766 | -0.288
- C=CC1CC(SC)CCC1=O + 1,3-butadiene, C=CC=C -> CSC1CCC(=O)C(C2CC=CCC2)C1: -1.691 | -1.032
- C=CC1CC(SC)CCC1=O + hydrogen bromide, Br -> CSC1CCC(=O)C(CCBr)C1: -0.823 | -0.341